# Vibrations, calculated (gas phase, harmonic)

## O/N=C\n1cccn1, C4H5N3O

Harmonic vibrations (cm^-1): 72, 167, 235, 330, 407, 557, 607, 624, 664, 772, 859, 874, 909, 911, 922, 936, 988, 1067, 1105, 1224, 1252, 1332, 1379, 1405, 1444, 1473, 1567, 1734, 3249, 3256, 3278, 3328, 3846
Zero-point energy: 255.8 kJ/mol
Entropy at 298.15 K (vibrations below 60 cm^-1 counted as 60): 341.5 J/(mol K)
Rotational constants (GHz): 5.850, 1.551, 1.226

## FC(F)(F)O/N=C/C=C\[C@@H]1CO1, C6H6F3NO2

Harmonic vibrations (cm^-1): 27, 54, 70, 75, 146, 167, 200, 287, 318, 333, 422, 446, 484, 546, 604, 627, 668, 721, 796, 852, 854, 900, 951, 967, 1002, 1009, 1066, 1098, 1160, 1168, 1195, 1248, 1261, 1270, 1287, 1294, 1341, 1393, 1470, 1527, 1640, 1702, 3113, 3153, 3169, 3176, 3200, 3211
Zero-point energy: 321.0 kJ/mol
Entropy at 298.15 K (vibrations below 60 cm^-1 counted as 60): 450.1 J/(mol K)
Rotational constants (GHz): 3.113, 0.279, 0.273